Relaxed molecules, calculated positions (Å). Atoms in the order of the SMILES, hydrogens last

C=C(CO/C=C\C)S(C)(=O)=O

Angles: C1–C2–C3 125°, C1–C2–S8 118°, C3–C2–S8 117°, C2–C3–O4 112°, C3–O4–C5 114°, O4–C5–C6 122°, C5–C6–C7 125°, C2–S8–C9 104°, C2–S8–O10 107°, C2–S8–O11 108°, C9–S8–O10 108°, C9–S8–O11 108°, O10–S8–O11 120°

{"atoms": ["C", "C", "C", "O", "C", "C", "C", "S", "C", "O", "O", "H", "H", "H", "H", "H", "H", "H", "H", "H", "H", "H", "H"],
 "positions": [[0.868, -2.655, -0.035], [-0.04, -1.761, 0.348], [0.064, -0.907, 1.578], [0.127, 0.481, 1.273], [1.287, 0.864, 0.656], [1.411, 2.05, 0.063], [0.33, 3.079, -0.025], [-1.536, -1.64, -0.6], [-1.414, -0.082, -1.417], [-2.617, -1.572, 0.341], [-1.511, -2.663, -1.604], [1.772, -2.802, 0.544], [0.709, -3.261, -0.915], [-0.823, -1.029, 2.194], [0.947, -1.209, 2.149], [2.102, 0.152, 0.702], [2.377, 2.272, -0.367], [-0.559, 2.762, 0.514], [0.057, 3.271, -1.064], [0.663, 4.027, 0.399], [-1.366, 0.704, -0.67], [-0.53, -0.083, -2.048], [-2.318, 0.0, -2.017]]}

CS(=O)(=O)C[C@H](CC=O)C1CCC1

Angles: C1–S2–O3 108°, C1–S2–O4 108°, C1–S2–C5 103°, O3–S2–O4 119°, O3–S2–C5 109°, O4–S2–C5 108°, S2–C5–C6 112°, C5–C6–C7 114°, C5–C6–C10 109°, C7–C6–C10 112°, C6–C7–C8 117°, C7–C8–O9 125°, C6–C10–C11 118°, C6–C10–C13 118°, C11–C10–C13 88°, C10–C11–C12 88°, C11–C12–C13 88°, C10–C13–C12 88°

{"atoms": ["C", "S", "O", "O", "C", "C", "C", "C", "O", "C", "C", "C", "C", "H", "H", "H", "H", "H", "H", "H", "H", "H", "H", "H", "H", "H", "H", "H", "H"],
 "positions": [[1.877, -3.284, -1.023], [1.916, -1.839, -0.012], [1.932, -2.267, 1.36], [2.964, -0.982, -0.492], [0.36, -1.056, -0.349], [0.269, 0.337, 0.279], [0.406, 0.343, 1.802], [-0.534, -0.546, 2.566], [-1.45, -1.173, 2.087], [-1.019, 1.003, -0.179], [-1.165, 1.36, -1.676], [-1.863, 2.669, -1.244], [-1.217, 2.502, 0.148], [1.026, -3.897, -0.736], [2.806, -3.811, -0.817], [1.828, -2.996, -2.069], [-0.423, -1.713, 0.026], [0.29, -0.972, -1.435], [1.102, 0.926, -0.117], [0.244, 1.361, 2.175], [1.415, 0.072, 2.114], [-0.338, -0.595, 3.652], [-1.881, 0.427, 0.159], [-0.188, 1.562, -2.12], [-1.715, 0.675, -2.318], [-2.942, 2.541, -1.195], [-1.636, 3.573, -1.804], [-1.809, 2.763, 1.022], [-0.255, 3.015, 0.199]]}

C=CC(=O)CC(C)(C)C

Angles: C1–C2–C3 125°, C2–C3–O4 119°, C2–C3–C5 118°, O4–C3–C5 123°, C3–C5–C6 118°, C5–C6–C7 111°, C5–C6–C8 107°, C5–C6–C9 111°, C7–C6–C8 109°, C7–C6–C9 110°, C8–C6–C9 109°

{"atoms": ["C", "C", "C", "O", "C", "C", "C", "C", "C", "H", "H", "H", "H", "H", "H", "H", "H", "H", "H", "H", "H", "H", "H"],
 "positions": [[0.778, -1.835, 2.828], [-0.249, -0.987, 2.721], [-0.586, -0.202, 1.505], [-1.557, 0.53, 1.535], [0.302, -0.357, 0.288], [-0.044, 0.454, -0.964], [-1.425, 0.075, -1.497], [1.003, 0.109, -2.024], [0.021, 1.954, -0.679], [1.459, -2.014, 2.009], [0.958, -2.374, 3.746], [-0.923, -0.82, 3.551], [0.316, -1.423, 0.035], [1.324, -0.117, 0.601], [-2.208, 0.342, -0.791], [-1.616, 0.593, -2.438], [-1.482, -0.998, -1.691], [0.804, 0.658, -2.945], [0.988, -0.957, -2.256], [2.007, 0.37, -1.685], [-0.144, 2.514, -1.601], [1.004, 2.23, -0.293], [-0.733, 2.252, 0.045]]}

FC[C@H](Br)CCC(F)F

Angles: F1–C2–C3 108°, C2–C3–Br4 106°, C2–C3–C5 113°, Br4–C3–C5 111°, C3–C5–C6 113°, C5–C6–C7 112°, C6–C7–F8 110°, C6–C7–F9 110°, F8–C7–F9 107°

{"atoms": ["F", "C", "C", "Br", "C", "C", "C", "F", "F", "H", "H", "H", "H", "H", "H", "H", "H"],
 "positions": [[1.82, 0.726, 2.258], [0.509, 0.33, 2.477], [-0.284, 0.583, 1.213], [-2.137, 0.14, 1.646], [0.207, -0.229, 0.034], [-0.494, 0.124, -1.268], [0.007, -0.703, -2.417], [1.34, -0.495, -2.605], [-0.617, -0.329, -3.565], [0.114, 0.907, 3.31], [0.51, -0.73, 2.728], [-0.293, 1.646, 0.986], [0.084, -1.291, 0.261], [1.277, -0.039, -0.063], [-1.569, -0.039, -1.184], [-0.333, 1.173, -1.522], [-0.142, -1.775, -2.29]]}